**Calculated isomers (gas phase, 298.15 K, ±0.3 kcal/mol)**

**C14H19OPS**

| isomer | relative enthalpy (kcal/mol) |
| --- | --- |
| C=C[C@H](S/C=C/c1ccc(OC)cc1)P(C)C | 0.0 |
| C=C[C@H](S/C=C\c1ccc(OC)cc1)P(C)C | 0.6 |

**C8H17B2FN2O4**

| isomer | relative enthalpy (kcal/mol) |
| --- | --- |
| NC[C@]12C[C@@H](B(O)O)[C@@]1(F)CCCN2B(O)O | 0.0 |
| NC[C@]12C[C@H](B(O)O)[C@@]1(F)CCCN2B(O)O | 2.8 |

**C6H12OS**

| isomer | relative enthalpy (kcal/mol) |
| --- | --- |
| CC(C)/C=C/OCS | 0.0 |
| CC(C)/C=C\OCS | 0.2 |